Calculated bond strengths (isolated molecules, 298.15 K, machine-learned potential, ±0.5 kcal/mol):

**CSc1cc(O)n[nH]1**

bond	radicals formed	bond dissociation enthalpy (kcal/mol)
C-H	CSc1[c]c(O)n[nH]1 + [H]	121.8
C-O	CSc1c[c]n[nH]1 + [OH]	116.2
C-H	[CH2]Sc1cc(O)n[nH]1 + [H]	94.8
C-S	C[S] + Oc1c[c][nH]n1	92.0
N-H	CSC1=CC(O)=N[N]1 + [H]	91.9
O-H	CSc1cc([O])n[nH]1 + [H]	86.6
C-S	[CH3] + Oc1cc([S])[nH]n1	62.1

**C=C(C)c1ccncc1**

bond	radicals formed	bond dissociation enthalpy (kcal/mol)
C-C	C=[C]C + [c]1ccncc1	112.3
C-H	C=C(C)c1[c]cncc1 + [H]	112.3
C-H	[CH]=C(C)c1ccncc1 + [H]	111.7
C-H	C=C(C)c1c[c]ncc1 + [H]	107.3
C-C	C=[C]c1ccncc1 + [CH3]	94.2
C-H	[CH2]C(=C)c1ccncc1 + [H]	88.4

**N#CC(Cl)Cl**

bond	radicals formed	bond dissociation enthalpy (kcal/mol)
C-C	[C]#N + Cl[CH]Cl	105.3
C-H	N#C[C](Cl)Cl + [H]	86.7
C-Cl	N#C[CH]Cl + [Cl]	66.2